Bond strengths, calculated (isolated molecules, 298.15 K, ±0.02 eV)

COC1CCCC(Cc2ccccc2)O1

| bond | radicals formed | bond dissociation enthalpy (eV) |
| --- | --- | --- |
| C-H | COC1CCCC(Cc2cc[c]cc2)O1 + [H] | 4.889 |
| C-H | COC1CCCC(Cc2c[c]ccc2)O1 + [H] | 4.875 |
| C-H | COC1CCCC(Cc2[c]cccc2)O1 + [H] | 4.871 |
| C-C | [CH2]C1CCCC(OC)O1 + [c]1ccccc1 | 4.549 |
| C-H | COC1[CH]CCC(Cc2ccccc2)O1 + [H] | 4.383 |
| C-H | COC1CC[CH]C(Cc2ccccc2)O1 + [H] | 4.381 |
| C-H | COC1C[CH]CC(Cc2ccccc2)O1 + [H] | 4.316 |
| C-H | [CH2]OC1CCCC(Cc2ccccc2)O1 + [H] | 4.282 |
| C-H | CO[C]1CCCC(Cc2ccccc2)O1 + [H] | 4.174 |
| C-H | COC1CCC[C](Cc2ccccc2)O1 + [H] | 4.153 |
| C-O | C[O] + [CH]1CCCC(Cc2ccccc2)O1 | 3.975 |
| C-H | COC1CCCC([CH]c2ccccc2)O1 + [H] | 3.907 |
| C-O | [CH3] + [O]C1CCCC(Cc2ccccc2)O1 | 3.693 |
| C-C | COC1CCC[CH]O1 + [CH2]c1ccccc1 | 3.383 |

CC(C)c1ccc(Cl)o1

| bond | radicals formed | bond dissociation enthalpy (eV) |
| --- | --- | --- |
| C-H | CC(C)c1c[c]c(Cl)o1 + [H] | 5.247 |
| C-H | CC(C)c1[c]cc(Cl)o1 + [H] | 5.196 |
| C-C | C[CH]C + Clc1cc[c]o1 | 4.831 |
| C-H | [CH2]C(C)c1ccc(Cl)o1 + [H] | 4.452 |
| C-Cl | CC(C)c1cc[c]o1 + [Cl] | 4.377 |
| C-H | C[C](C)c1ccc(Cl)o1 + [H] | 3.569 |
| C-C | [CH3] + C[CH]c1ccc(Cl)o1 | 3.187 |

Sc1nccs1

| bond | radicals formed | bond dissociation enthalpy (eV) |
| --- | --- | --- |
| C-H | Sc1nc[c]s1 + [H] | 5.152 |
| C-H | Sc1n[c]cs1 + [H] | 4.970 |
| C-S | [SH] + [c]1nccs1 | 3.761 |
| S-H | [S]c1nccs1 + [H] | 3.448 |

CC(=O)C=NOC(C)=O

| bond | radicals formed | bond dissociation enthalpy (eV) |
| --- | --- | --- |
| C-H | CC(=O)[C]=NOC(C)=O + [H] | 4.569 |
| C-H | [CH2]C(=O)ON=CC(C)=O + [H] | 4.272 |
| C-H | [CH2]C(=O)C=NOC(C)=O + [H] | 4.160 |
| C-C | CC(=O)C=NO[C]=O + [CH3] | 4.054 |
| C-C | C[C]=O + [CH]=NOC(C)=O | 3.871 |
| C-C | [CH3] + CC(=O)ON=C[C]=O | 3.857 |
| C-O | CC(=O)C=N[O] + C[C]=O | 3.080 |
| N-O | CC(=O)C=[N] + CC([O])=O | 2.185 |

N#CCCC(CC=O)C1CO1

| bond | radicals formed | bond dissociation enthalpy (eV) |
| --- | --- | --- |
| C-C | [C]#N + [CH2]CC(CC=O)C1CO1 | 5.254 |
| C-H | N#CCCC(CC=O)C1[CH]O1 + [H] | 4.527 |
| C-H | N#CCCC(CC=O)[C]1CO1 + [H] | 4.446 |
| C-H | N#CC[CH]C(CC=O)C1CO1 + [H] | 4.345 |
| C-C | N#CCC[CH]CC=O + [CH]1CO1 | 4.145 |
| C-H | N#CCC[C](CC=O)C1CO1 + [H] | 4.128 |
| C-H | N#C[CH]CC(CC=O)C1CO1 + [H] | 4.001 |
| C-H | N#CCCC([CH]C=O)C1CO1 + [H] | 3.982 |
| C-H | N#CCCC(C[C]=O)C1CO1 + [H] | 3.892 |
| C-C | [CH2]CC#N + O=CC[CH]C1CO1 | 3.797 |
| C-C | [CH2]C#N + [CH2]C(CC=O)C1CO1 | 3.621 |
| C-C | [CH2]C(CCC#N)C1CO1 + [CH]=O | 3.615 |
| C-C | N#CCC[CH]C1CO1 + [CH2]C=O | 3.451 |

CN(C=CC(F)F)CC=O

| bond | radicals formed | bond dissociation enthalpy (eV) |
| --- | --- | --- |
| C-H | CN(C=[C]C(F)F)CC=O + [H] | 4.930 |
| C-C | [CH]=CN(C)CC=O + F[CH]F | 4.687 |
| C-H | CN([C]=CC(F)F)CC=O + [H] | 4.637 |
| C-F | CN(C=C[CH]F)CC=O + [F] | 4.618 |
| C-N | C[N]CC=O + [CH]=CC(F)F | 4.254 |
| C-H | CN(C=C[C](F)F)CC=O + [H] | 4.038 |
| C-H | [CH2]N(C=CC(F)F)CC=O + [H] | 4.002 |
| C-H | CN(C=CC(F)F)C[C]=O + [H] | 3.822 |
| C-H | CN([CH]C=O)C=CC(F)F + [H] | 3.409 |
| C-C | [CH2]N(C)C=CC(F)F + [CH]=O | 3.153 |
| C-N | [CH3] + O=CC[N]C=CC(F)F | 3.140 |
| C-N | C[N]C=CC(F)F + [CH2]C=O | 2.789 |

C#CCC=CC(OC=C)OC(F)(F)F

| bond | radicals formed | bond dissociation enthalpy (eV) |
| --- | --- | --- |
| C-H | [C]#CCC=CC(OC=C)OC(F)(F)F + [H] | 5.794 |
| C-F | C#CCC=CC(OC=C)O[C](F)F + [F] | 5.515 |
| C-H | [CH]=COC(C=CCC#C)OC(F)(F)F + [H] | 4.904 |
| C-H | C#CCC=[C]C(OC=C)OC(F)(F)F + [H] | 4.893 |
| C-H | C#CCC=CC(O[C]=C)OC(F)(F)F + [H] | 4.808 |
| C-C | [C]#C + [CH2]C=CC(OC=C)OC(F)(F)F | 4.787 |
| C-H | C#CC[C]=CC(OC=C)OC(F)(F)F + [H] | 4.782 |
| C-C | [CH]=CCC#C + C=CO[CH]OC(F)(F)F | 4.454 |
| C-O | C#CCC=CC([O])OC=C + F[C](F)F | 4.443 |
| C-O | C#CCC=CC([O])OC(F)(F)F + [CH]=C | 4.282 |
| C-C | C#C[CH2] + [CH]=CC(OC=C)OC(F)(F)F | 3.944 |
| C-H | C#CCC=C[C](OC=C)OC(F)(F)F + [H] | 3.786 |
| C-O | C#CCC=C[CH]OC=C + [O]C(F)(F)F | 3.665 |
| C-H | C#C[CH]C=CC(OC=C)OC(F)(F)F + [H] | 3.436 |
| C-O | C#CCC=C[CH]OC(F)(F)F + C=C[O] | 2.290 |

CCc1cccnc1CC

| bond | radicals formed | bond dissociation enthalpy (eV) |
| --- | --- | --- |
| C-H | CCc1c[c]cnc1CC + [H] | 4.905 |
| C-H | CCc1[c]ccnc1CC + [H] | 4.839 |
| C-H | CCc1cc[c]nc1CC + [H] | 4.643 |
| C-H | [CH2]Cc1ncccc1CC + [H] | 4.407 |
| C-C | [CH2]C + CCc1[c]cccn1 | 4.404 |
| C-H | [CH2]Cc1cccnc1CC + [H] | 4.401 |
| C-C | CCc1[c]nccc1 + [CH2]C | 4.233 |
| C-H | C[CH]c1ncccc1CC + [H] | 3.802 |
| C-H | C[CH]c1cccnc1CC + [H] | 3.798 |
| C-C | [CH2]c1ncccc1CC + [CH3] | 3.404 |
| C-C | [CH3] + [CH2]c1cccnc1CC | 3.365 |